Bonds broken and formed, calculated (isolated molecules, 298.15 K, bond dissociation enthalpies in kJ/mol, from a machine-learned potential, ±2 kJ/mol)

CN(C)COCO + methane, C → CCOCN(C)C + water, O
Broken: C-O in CN(C)COCO 412.4, C-H in methane, C 438.0
Formed: C-C in CCOCN(C)C 363.4, O-H in water, O 496.4
ΔH = 850.4 - 859.8 = -9.4 kJ/mol

C#CCOC(=O)CCCO + chloromethane, CCl → methane, C + C#CC(Cl)OC(=O)CCCO
Broken: H-C in C#CCOC(=O)CCCO 366.9, C-Cl in chloromethane, CCl 349.7
Formed: H-C in methane, C 438.0, C-Cl in C#CC(Cl)OC(=O)CCCO 287.5
ΔH = 716.6 - 725.5 = -8.9 kJ/mol

O=C(C[N+](=O)[O-])Nc1ccccc1 + hydrogen chloride, Cl → chlorobenzene, Clc1ccccc1 + NC(=O)C[N+](=O)[O-]
Broken: C-N in O=C(C[N+](=O)[O-])Nc1ccccc1 472.6, Cl-H in hydrogen chloride, Cl 431.1
Formed: C-Cl in chlorobenzene, Clc1ccccc1 405.4, N-H in NC(=O)C[N+](=O)[O-] 481.5
ΔH = 903.7 - 886.9 = 16.8 kJ/mol

O=C(O)CC(=O)NCC(F)(F)F + chloromethane, CCl → CN(CC(F)(F)F)C(=O)CC(=O)O + hydrogen chloride, Cl
Broken: N-H in O=C(O)CC(=O)NCC(F)(F)F 460.7, C-Cl in chloromethane, CCl 349.7
Formed: N-C in CN(CC(F)(F)F)C(=O)CC(=O)O 376.5, H-Cl in hydrogen chloride, Cl 431.1
ΔH = 810.4 - 807.6 = 2.8 kJ/mol